## Bond strengths (computed, isolated molecules, 298.15 K, from a machine-learned potential, ±0.4 kcal/mol)

### COCC(O)OC(C)=O

{"bond": "C-O", "radicals_formed": "methyl radical ([CH3]) + CC(=O)OC(O)C[O]", "bond_dissociation_enthalpy_kcal_per_mol": 83.6}
{"bond": "C-O", "radicals_formed": "methoxy radical (C[O]) + [CH2]C(O)OC(C)=O", "bond_dissociation_enthalpy_kcal_per_mol": 86.1}
{"bond": "C-C", "radicals_formed": "[CH2]OC + CC(=O)O[CH]O", "bond_dissociation_enthalpy_kcal_per_mol": 86.6}
{"bond": "C-O", "radicals_formed": "COC[CH]O + CC([O])=O", "bond_dissociation_enthalpy_kcal_per_mol": 91.3}
{"bond": "C-C", "radicals_formed": "COCC(O)O[C]=O + methyl radical ([CH3])", "bond_dissociation_enthalpy_kcal_per_mol": 94.9}
{"bond": "C-H", "radicals_formed": "CO[CH]C(O)OC(C)=O + hydrogen atom ([H])", "bond_dissociation_enthalpy_kcal_per_mol": 96.0}
{"bond": "C-O", "radicals_formed": "COCC([O])O + acetyl radical (C[C]=O)", "bond_dissociation_enthalpy_kcal_per_mol": 97.8}
{"bond": "C-H", "radicals_formed": "COC[C](O)OC(C)=O + hydrogen atom ([H])", "bond_dissociation_enthalpy_kcal_per_mol": 98.3}
{"bond": "C-H", "radicals_formed": "[CH2]OCC(O)OC(C)=O + hydrogen atom ([H])", "bond_dissociation_enthalpy_kcal_per_mol": 98.7}
{"bond": "C-H", "radicals_formed": "[CH2]C(=O)OC(O)COC + hydrogen atom ([H])", "bond_dissociation_enthalpy_kcal_per_mol": 100.1}
{"bond": "C-O", "radicals_formed": "COC[CH]OC(C)=O + hydroxyl radical ([OH])", "bond_dissociation_enthalpy_kcal_per_mol": 102.1}
{"bond": "O-H", "radicals_formed": "COCC([O])OC(C)=O + hydrogen atom ([H])", "bond_dissociation_enthalpy_kcal_per_mol": 106.9}

### C#CCC(C)(C)S

{"bond": "C-C", "radicals_formed": "C#C[CH2] + C[C](C)S", "bond_dissociation_enthalpy_kcal_per_mol": 72.9}
{"bond": "C-S", "radicals_formed": "C#CC[C](C)C + sulfanyl radical ([SH])", "bond_dissociation_enthalpy_kcal_per_mol": 74.1}
{"bond": "C-C", "radicals_formed": "C#CC[C](C)S + methyl radical ([CH3])", "bond_dissociation_enthalpy_kcal_per_mol": 84.4}
{"bond": "S-H", "radicals_formed": "C#CCC(C)(C)[S] + hydrogen atom ([H])", "bond_dissociation_enthalpy_kcal_per_mol": 88.4}
{"bond": "C-H", "radicals_formed": "C#C[CH]C(C)(C)S + hydrogen atom ([H])", "bond_dissociation_enthalpy_kcal_per_mol": 89.1}
{"bond": "C-H", "radicals_formed": "C#CCC([CH2])(C)S + hydrogen atom ([H])", "bond_dissociation_enthalpy_kcal_per_mol": 100.8}
{"bond": "C-C", "radicals_formed": "[C]#C + [CH2]C(C)(C)S", "bond_dissociation_enthalpy_kcal_per_mol": 124.7}
{"bond": "C-H", "radicals_formed": "[C]#CCC(C)(C)S + hydrogen atom ([H])", "bond_dissociation_enthalpy_kcal_per_mol": 133.4}

### O=CCSCCCO

{"bond": "C-S", "radicals_formed": "[CH2]C=O + OCCC[S]", "bond_dissociation_enthalpy_kcal_per_mol": 67.8}
{"bond": "C-S", "radicals_formed": "O=CC[S] + [CH2]CCO", "bond_dissociation_enthalpy_kcal_per_mol": 76.9}
{"bond": "C-C", "radicals_formed": "formyl radical ([CH]=O) + [CH2]SCCCO", "bond_dissociation_enthalpy_kcal_per_mol": 77.6}
{"bond": "C-H", "radicals_formed": "O=C[CH]SCCCO + hydrogen atom ([H])", "bond_dissociation_enthalpy_kcal_per_mol": 81.6}
{"bond": "C-C", "radicals_formed": "[CH2]SCC=O + [CH2]CO", "bond_dissociation_enthalpy_kcal_per_mol": 84.7}
{"bond": "C-C", "radicals_formed": "[CH2]CSCC=O + [CH2]O", "bond_dissociation_enthalpy_kcal_per_mol": 86.8}
{"bond": "C-H", "radicals_formed": "O=[C]CSCCCO + hydrogen atom ([H])", "bond_dissociation_enthalpy_kcal_per_mol": 90.3}
{"bond": "C-H", "radicals_formed": "O=CCSCC[CH]O + hydrogen atom ([H])", "bond_dissociation_enthalpy_kcal_per_mol": 94.6}
{"bond": "C-O", "radicals_formed": "[CH2]CCSCC=O + hydroxyl radical ([OH])", "bond_dissociation_enthalpy_kcal_per_mol": 95.5}
{"bond": "C-H", "radicals_formed": "O=CCS[CH]CCO + hydrogen atom ([H])", "bond_dissociation_enthalpy_kcal_per_mol": 95.8}
{"bond": "C-H", "radicals_formed": "O=CCSC[CH]CO + hydrogen atom ([H])", "bond_dissociation_enthalpy_kcal_per_mol": 98.5}
{"bond": "O-H", "radicals_formed": "[O]CCCSCC=O + hydrogen atom ([H])", "bond_dissociation_enthalpy_kcal_per_mol": 105.9}

### SCNCC1CC1

{"bond": "C-S", "radicals_formed": "sulfanyl radical ([SH]) + [CH2]NCC1CC1", "bond_dissociation_enthalpy_kcal_per_mol": 69.1}
{"bond": "C-N", "radicals_formed": "[CH2]S + [NH]CC1CC1", "bond_dissociation_enthalpy_kcal_per_mol": 78.7}
{"bond": "C-N", "radicals_formed": "[NH]CS + [CH2]C1CC1", "bond_dissociation_enthalpy_kcal_per_mol": 81.6}
{"bond": "S-H", "radicals_formed": "[S]CNCC1CC1 + hydrogen atom ([H])", "bond_dissociation_enthalpy_kcal_per_mol": 86.9}
{"bond": "C-H", "radicals_formed": "S[CH]NCC1CC1 + hydrogen atom ([H])", "bond_dissociation_enthalpy_kcal_per_mol": 90.0}
{"bond": "C-H", "radicals_formed": "SCN[CH]C1CC1 + hydrogen atom ([H])", "bond_dissociation_enthalpy_kcal_per_mol": 91.7}
{"bond": "C-C", "radicals_formed": "[CH2]NCS + [CH]1CC1", "bond_dissociation_enthalpy_kcal_per_mol": 91.9}
{"bond": "N-H", "radicals_formed": "SC[N]CC1CC1 + hydrogen atom ([H])", "bond_dissociation_enthalpy_kcal_per_mol": 96.4}
{"bond": "C-H", "radicals_formed": "SCNC[C]1CC1 + hydrogen atom ([H])", "bond_dissociation_enthalpy_kcal_per_mol": 107.6}
{"bond": "C-H", "radicals_formed": "SCNCC1[CH]C1 + hydrogen atom ([H])", "bond_dissociation_enthalpy_kcal_per_mol": 109.2}